Relaxed molecules: computed positions (Å); atoms in no particular order

Positions:
C1 0.035 0.050 0.486
O2 0.818 1.209 0.337
H3 -0.159 -0.136 -1.632
H4 -1.446 0.800 -0.870
H5 1.357 1.293 1.127
C6 -0.808 -0.073 -0.759
H7 -0.587 0.119 1.380
H8 -1.424 -0.967 -0.703
O9 0.840 -1.080 0.710
H10 1.376 -1.212 -0.077

Bonds of each atom but hydrogen, with their lengths:
C1: O2 1.407, C6 1.509, H7 1.091, O9 1.405
O2: C1 1.407, H5 0.960
C6: C1 1.509, H3 1.090, H4 1.087, H8 1.087
O9: C1 1.405, H10 0.961

SMILES: CC(O)O

Atoms in the order of the SMILES: C6, C1, O9, O2

---

Positions:
H1 -2.134 -0.839 1.574
C2 -2.743 -1.843 0.039
N3 -1.428 -2.324 -0.298
C4 3.024 2.488 -0.164
H5 -4.572 -3.046 1.688
C6 4.207 3.415 -0.175
H7 4.192 4.078 0.689
O8 -2.863 -1.437 1.390
H9 2.124 -0.634 -1.150
C10 0.781 0.757 -0.202
H11 -2.941 -0.990 -0.619
C12 3.117 1.196 -0.681
C13 1.788 2.904 0.323
H14 -1.355 0.395 -0.084
C15 -0.349 -1.454 -0.243
C16 0.687 2.058 0.303
C17 -0.400 -0.112 -0.172
H18 -3.751 -3.283 -1.257
H19 0.609 -1.955 -0.290
H20 4.206 4.037 -1.070
H21 1.683 3.903 0.730
H22 -5.277 -4.197 0.415
C23 2.018 0.348 -0.710
H24 4.062 0.851 -1.080
C25 -4.577 -3.416 0.674
H26 5.141 2.857 -0.160
H27 -1.237 -3.243 0.068
H28 -0.261 2.404 0.697
C29 -3.747 -2.919 -0.238

Bonds of each atom but hydrogen, with their lengths:
C2: N3 1.440, O8 1.416, H11 1.095, C29 1.498
N3: C2 1.440, C15 1.387, H27 1.007
C4: C6 1.503, C12 1.395, C13 1.392
C6: C4 1.503, H7 1.089, H20 1.090, H26 1.088
O8: H1 0.961, C2 1.416
C10: C16 1.399, C17 1.467, C23 1.398
C12: C4 1.395, C23 1.388, H24 1.082
C13: C4 1.392, C16 1.389, H21 1.084
C15: N3 1.387, C17 1.345, H19 1.082
C16: C10 1.399, C13 1.389, H28 1.083
C17: C10 1.467, H14 1.085, C15 1.345
C23: H9 1.081, C10 1.398, C12 1.388
C25: H5 1.079, H22 1.080, C29 1.330
C29: C2 1.498, H18 1.082, C25 1.330

Double bonds: C15=C17, C25=C29
Aromatic bonds: C4:C12, C4:C13, C10:C16, C10:C23, C12:C23, C13:C16

C2 [C@@H]: H11, O8, N3 clockwise seen from C29
C15=C17 E: N3 and C10 on opposite sides

SMILES: C=C[C@@H](O)N/C=C/c1ccc(C)cc1

Atoms in the order of the SMILES: C25, C29, C2, O8, N3, C15, C17, C10, C23, C12, C4, C6, C13, C16

---

Positions:
O1 1.762 2.568 -0.301
H2 -2.316 -0.598 -1.311
H3 1.142 2.219 1.573
Si4 -0.184 -0.321 -0.082
H5 1.145 -1.716 -1.632
H6 -1.827 -2.108 -0.544
H7 1.505 -0.612 1.714
H8 0.545 -0.268 -2.443
H9 -1.119 1.758 0.874
H10 1.924 -0.153 -1.357
C11 -1.878 -1.027 -0.408
C12 -0.367 1.560 0.108
H13 0.630 -2.109 1.415
H14 -0.697 1.959 -0.851
C15 0.520 -1.026 1.496
C16 0.933 2.174 0.488
H17 -2.558 -0.828 0.422
H18 -0.127 -0.822 2.350
C19 0.964 -0.647 -1.510

Bonds of each atom but hydrogen, with their lengths:
O1: C16 1.210
Si4: C11 1.864, C12 1.899, C15 1.866, C19 1.861
C11: H2 1.091, Si4 1.864, H6 1.091, H17 1.091
C12: Si4 1.899, H9 1.092, H14 1.090, C16 1.487
C15: Si4 1.866, H7 1.090, H13 1.092, H18 1.091
C16: O1 1.210, H3 1.106, C12 1.487
C19: Si4 1.861, H5 1.091, H8 1.091, H10 1.090

Double bond: O1=C16

SMILES: C[Si](C)(C)CC=O

Atoms in the order of the SMILES: C15, Si4, C19, C11, C12, C16, O1

---

Positions:
C1 -0.428 -0.552 -1.040
O2 0.420 1.899 0.100
F3 -1.340 -0.484 -1.964
C4 0.780 -0.814 -0.686
O5 -0.418 1.281 2.008
H6 -0.568 -0.945 1.187
H7 1.795 -1.117 -0.841
N8 -0.047 1.073 0.864
C9 -0.193 -0.340 0.372

Bonds of each atom but hydrogen, with their lengths:
C1: F3 1.300, C4 1.286, C9 1.447
O2: N8 1.218
F3: C1 1.300
C4: C1 1.286, H7 1.071, C9 1.514
O5: N8 1.221
N8: O2 1.218, O5 1.221, C9 1.503
C9: C1 1.447, C4 1.514, H6 1.082, N8 1.503

Double bonds: C1=C4, O2=N8

SMILES: O=[N+]([O-])[C@@H]1C=C1F

Atoms in the order of the SMILES: O2, N8, O5, C9, C4, C1, F3

---

Positions:
F1 1.012 1.006 -2.706
H2 -2.023 -0.145 -0.854
H3 1.661 0.114 -0.239
H4 -0.441 3.943 1.432
C5 1.137 -0.322 -2.586
O6 1.507 -2.282 0.550
H7 -0.514 -1.845 0.533
C8 0.632 -0.242 -0.290
C9 -0.793 3.045 0.943
C10 1.341 -3.400 1.393
H11 -2.837 3.694 0.862
H12 2.176 -4.070 1.212
C13 -2.137 2.907 0.620
F14 2.442 -0.566 -2.430
H15 -3.624 1.648 -0.282
H16 1.337 -3.103 2.446
C17 -2.580 1.755 -0.023
H18 1.156 2.145 0.864
C19 -0.335 0.877 -0.014
O20 0.398 -0.823 -1.591
H21 0.454 -0.940 1.716
H22 0.404 -3.922 1.171
C23 -1.683 0.743 -0.339
F24 0.743 -0.880 -3.718
C25 0.106 2.032 0.625
C26 0.458 -1.366 0.706

Bonds of each atom but hydrogen, with their lengths:
F1: C5 1.339
C5: F1 1.339, F14 1.337, O20 1.337, F24 1.322
O6: C10 1.410, C26 1.401
C8: H3 1.090, C19 1.504, O20 1.444, C26 1.512
C9: H4 1.081, C13 1.389, C25 1.391
C10: O6 1.410, H12 1.086, H16 1.094, H22 1.095
C13: C9 1.389, H11 1.081, C17 1.392
F14: C5 1.337
C17: C13 1.392, H15 1.081, C23 1.389
C19: C8 1.504, C23 1.393, C25 1.392
O20: C5 1.337, C8 1.444
C23: H2 1.081, C17 1.389, C19 1.393
F24: C5 1.322
C25: C9 1.391, H18 1.083, C19 1.392
C26: O6 1.401, H7 1.097, C8 1.512, H21 1.096

Aromatic bonds: C9:C13, C9:C25, C13:C17, C17:C23, C19:C23, C19:C25

C8 [C@@H]: H3, O20, C19 clockwise seen from C26

SMILES: COC[C@@H](OC(F)(F)F)c1ccccc1

Atoms in the order of the SMILES: C10, O6, C26, C8, O20, C5, F1, F14, F24, C19, C23, C17, C13, C9, C25

---

Positions:
H1 -2.652 0.016 1.040
H2 2.736 0.115 -0.060
N3 0.947 0.418 0.793
H4 -1.087 2.145 0.944
C5 1.680 -0.147 -0.077
H6 0.180 -1.288 -1.126
C7 1.254 -1.132 -1.118
O8 -0.853 -0.874 1.404
H9 1.741 -2.089 -0.925
O10 -2.670 0.868 0.584
C11 -1.332 1.227 0.404
H12 -1.118 1.405 -0.655
C13 -0.412 0.132 0.891
H14 1.586 -0.794 -2.099

Bonds of each atom but hydrogen, with their lengths:
N3: C5 1.270, C13 1.392
C5: H2 1.088, N3 1.270, C7 1.495
C7: C5 1.495, H6 1.085, H9 1.091, H14 1.089
O8: C13 1.212
O10: H1 0.967, C11 1.397
C11: H4 1.093, O10 1.397, H12 1.095, C13 1.511
C13: N3 1.392, O8 1.212, C11 1.511

Double bonds: N3=C5, O8=C13

C5=N3 Z: C7 and C13 on the same side

SMILES: C/C=N\C(=O)CO

Atoms in the order of the SMILES: C7, C5, N3, C13, O8, C11, O10

---

Positions:
C1 0.843 0.223 -0.208
H2 -1.134 1.969 -0.746
O3 -1.677 -0.357 -1.592
H4 3.756 -1.361 1.007
H5 -3.303 0.495 -0.663
C6 2.847 -0.809 0.831
Br7 -2.491 -1.183 0.963
H8 0.275 1.135 1.668
S9 2.138 -0.784 -0.719
H10 0.052 1.033 -2.677
H11 2.402 0.053 2.762
Si12 -0.495 0.776 -1.339
C13 -2.822 -0.464 -0.843
H14 -3.496 -1.175 -1.303
C15 2.125 -0.067 1.726
C16 0.982 0.520 1.131

Bonds of each atom but hydrogen, with their lengths:
C1: S9 1.718, Si12 1.837, C16 1.379
O3: Si12 1.657, C13 1.372
C6: H4 1.078, S9 1.705, C15 1.369
Br7: C13 1.972
S9: C1 1.718, C6 1.705
Si12: C1 1.837, H2 1.478, O3 1.657, H10 1.468
C13: O3 1.372, H5 1.088, Br7 1.972, H14 1.082
C15: C6 1.369, H11 1.079, C16 1.416
C16: C1 1.379, H8 1.080, C15 1.416

Aromatic bonds: C1:S9, C1:C16, C6:S9, C6:C15, C15:C16

SMILES: BrCO[SiH2]c1cccs1

Atoms in the order of the SMILES: Br7, C13, O3, Si12, C1, C16, C15, C6, S9

---

Positions:
C1 0.866 -1.432 -0.160
H2 -2.017 1.040 0.138
C3 0.433 -2.857 -0.301
C4 -0.795 2.896 0.305
O5 0.479 3.297 0.336
H6 1.313 -3.485 -0.377
H7 1.048 2.517 0.258
O8 1.975 -1.005 -0.142
O9 -0.271 -0.639 -0.050
O10 -1.721 3.653 0.381
N11 0.044 0.707 0.079
C12 -1.005 1.422 0.164
H13 -0.165 -3.148 0.560
H14 -0.187 -2.966 -1.189

Bonds of each atom but hydrogen, with their lengths:
C1: C3 1.496, O8 1.189, O9 1.391
C3: C1 1.496, H6 1.084, H13 1.088, H14 1.088
C4: O5 1.336, O10 1.198, C12 1.496
O5: C4 1.336, H7 0.969
O8: C1 1.189
O9: C1 1.391, N11 1.388
O10: C4 1.198
N11: O9 1.388, C12 1.272
C12: H2 1.082, C4 1.496, N11 1.272

Double bonds: C1=O8, C4=O10, N11=C12

N11=C12 E: O9 and C4 on opposite sides

SMILES: CC(=O)O/N=C/C(=O)O

Atoms in the order of the SMILES: C3, C1, O8, O9, N11, C12, C4, O10, O5